**Computed enthalpies of homolysis (gas phase, 298.15 K, from a machine-learned potential, ±2 kJ/mol)**

CC(C)CCC(C)N

| bond | radicals formed | enthalpy of homolysis (kJ/mol) |
| --- | --- | --- |
| C-H | [CH2]C(N)CCC(C)C + hydrogen atom ([H]) | 427 |
| C-H | [CH2]C(C)CCC(C)N + hydrogen atom ([H]) | 426 |
| N-H | CC(C)CCC(C)[NH] + hydrogen atom ([H]) | 420 |
| C-H | CC(N)[CH]CC(C)C + hydrogen atom ([H]) | 414 |
| C-H | CC(C)[CH]CC(C)N + hydrogen atom ([H]) | 413 |
| C-H | C[C](C)CCC(C)N + hydrogen atom ([H]) | 405 |
| C-H | C[C](N)CCC(C)C + hydrogen atom ([H]) | 381 |
| C-C | [CH2]C(C)C + [CH2]C(C)N | 374 |
| C-C | methyl radical ([CH3]) + C[CH]CCC(C)N | 369 |
| C-C | isopropyl radical (C[CH]C) + [CH2]CC(C)N | 362 |
| C-N | C[CH]CCC(C)C + amino radical ([NH2]) | 360 |
| C-C | CC(C)CC[CH]N + methyl radical ([CH3]) | 349 |
| C-C | [CH2]CC(C)C + C[CH]N | 344 |

CC(C)CCC(C)N(C)C

| bond | radicals formed | enthalpy of homolysis (kJ/mol) |
| --- | --- | --- |
| C-H | [CH2]C(C)CCC(C)N(C)C + hydrogen atom ([H]) | 426 |
| C-H | [CH2]C(CCC(C)C)N(C)C + hydrogen atom ([H]) | 426 |
| C-H | CC(C)[CH]CC(C)N(C)C + hydrogen atom ([H]) | 414 |
| C-H | CC(C)C[CH]C(C)N(C)C + hydrogen atom ([H]) | 410 |
| C-H | C[C](C)CCC(C)N(C)C + hydrogen atom ([H]) | 405 |
| C-H | C[C](CCC(C)C)N(C)C + hydrogen atom ([H]) | 384 |
| C-H | [CH2]N(C)C(C)CCC(C)C + hydrogen atom ([H]) | 381 |
| C-C | [CH2]C(C)C + [CH2]C(C)N(C)C | 371 |
| C-C | methyl radical ([CH3]) + C[CH]CCC(C)N(C)C | 369 |
| C-C | isopropyl radical (C[CH]C) + [CH2]CC(C)N(C)C | 365 |
| C-C | CC(C)CC[CH]N(C)C + methyl radical ([CH3]) | 338 |
| C-C | [CH2]CC(C)C + C[CH]N(C)C | 335 |
| C-N | C[CH]CCC(C)C + C[N]C | 323 |
| C-N | C[N]C(C)CCC(C)C + methyl radical ([CH3]) | 321 |

CC(C)CCC(C)O

| bond | radicals formed | enthalpy of homolysis (kJ/mol) |
| --- | --- | --- |
| O-H | CC(C)CCC(C)[O] + hydrogen atom ([H]) | 443 |
| C-H | [CH2]C(O)CCC(C)C + hydrogen atom ([H]) | 428 |
| C-H | [CH2]C(C)CCC(C)O + hydrogen atom ([H]) | 426 |
| C-H | CC(O)[CH]CC(C)C + hydrogen atom ([H]) | 414 |
| C-H | CC(C)[CH]CC(C)O + hydrogen atom ([H]) | 412 |
| C-H | C[C](C)CCC(C)O + hydrogen atom ([H]) | 405 |
| C-O | C[CH]CCC(C)C + hydroxyl radical ([OH]) | 399 |
| C-H | C[C](O)CCC(C)C + hydrogen atom ([H]) | 393 |
| C-C | [CH2]C(C)C + [CH2]C(C)O | 374 |
| C-C | methyl radical ([CH3]) + C[CH]CCC(C)O | 368 |
| C-C | CC(C)CC[CH]O + methyl radical ([CH3]) | 364 |
| C-C | isopropyl radical (C[CH]C) + [CH2]CC(C)O | 361 |
| C-C | [CH2]CC(C)C + C[CH]O | 359 |

CC(C)CCC(C)[N+](=O)[O-]

| bond | radicals formed | enthalpy of homolysis (kJ/mol) |
| --- | --- | --- |
| C-H | [CH2]C(CCC(C)C)[N+](=O)[O-] + hydrogen atom ([H]) | 431 |
| C-H | [CH2]C(C)CCC(C)[N+](=O)[O-] + hydrogen atom ([H]) | 425 |
| C-H | CC(C)[CH]CC(C)[N+](=O)[O-] + hydrogen atom ([H]) | 416 |
| C-H | CC(C)C[CH]C(C)[N+](=O)[O-] + hydrogen atom ([H]) | 415 |
| C-H | C[C](C)CCC(C)[N+](=O)[O-] + hydrogen atom ([H]) | 404 |
| C-H | C[C](CCC(C)C)[N+](=O)[O-] + hydrogen atom ([H]) | 391 |
| C-C | [CH2]C(C)C + [CH2]C(C)[N+](=O)[O-] | 381 |
| C-C | CC(C)CC[CH][N+](=O)[O-] + methyl radical ([CH3]) | 368 |
| C-C | isopropyl radical (C[CH]C) + [CH2]CC(C)[N+](=O)[O-] | 368 |
| C-C | methyl radical ([CH3]) + C[CH]CCC(C)[N+](=O)[O-] | 368 |
| C-C | [CH2]CC(C)C + C[CH][N+](=O)[O-] | 365 |
| C-N | C[CH]CCC(C)C + O=[N+][O-] | 265 |

CC(C=O)CCC(N)=O

| bond | radicals formed | enthalpy of homolysis (kJ/mol) |
| --- | --- | --- |
| N-H | CC(C=O)CCC([NH])=O + hydrogen atom ([H]) | 472 |
| C-H | [CH2]C(C=O)CCC(N)=O + hydrogen atom ([H]) | 427 |
| C-N | CC(C=O)CC[C]=O + amino radical ([NH2]) | 417 |
| C-H | CC([CH]CC(N)=O)C=O + hydrogen atom ([H]) | 413 |
| C-H | CC(C=O)C[CH]C(N)=O + hydrogen atom ([H]) | 396 |
| C-H | CC([C]=O)CCC(N)=O + hydrogen atom ([H]) | 375 |
| C-C | [CH2]CC(C)C=O + N[C]=O | 374 |
| C-C | [CH2]C(C)C=O + [CH2]C(N)=O | 369 |
| C-H | C[C](C=O)CCC(N)=O + hydrogen atom ([H]) | 361 |
| C-C | C[CH]CCC(N)=O + formyl radical ([CH]=O) | 352 |
| C-C | C[CH]C=O + [CH2]CC(N)=O | 336 |
| C-C | methyl radical ([CH3]) + NC(=O)CC[CH]C=O | 336 |

CC(C=O)CCC1CC1

| bond | radicals formed | enthalpy of homolysis (kJ/mol) |
| --- | --- | --- |
| C-H | CC(C=O)CCC1[CH]C1 + hydrogen atom ([H]) | 455 |
| C-H | CC(C=O)CC[C]1CC1 + hydrogen atom ([H]) | 442 |
| C-H | [CH2]C(C=O)CCC1CC1 + hydrogen atom ([H]) | 425 |
| C-H | CC([CH]CC1CC1)C=O + hydrogen atom ([H]) | 413 |
| C-C | [CH2]CC(C)C=O + [CH]1CC1 | 412 |
| C-H | CC(C=O)C[CH]C1CC1 + hydrogen atom ([H]) | 404 |
| C-H | CC([C]=O)CCC1CC1 + hydrogen atom ([H]) | 371 |
| C-C | [CH2]C(C)C=O + [CH2]C1CC1 | 361 |
| C-H | C[C](C=O)CCC1CC1 + hydrogen atom ([H]) | 358 |
| C-C | C[CH]CCC1CC1 + formyl radical ([CH]=O) | 343 |
| C-C | methyl radical ([CH3]) + O=C[CH]CCC1CC1 | 332 |
| C-C | C[CH]C=O + [CH2]CC1CC1 | 328 |